Geometry and vibrations (calculated, gas phase, Å, at the energy minimum)

**COc1cc(NN)nc(/C=N\O)n1, C6H9N5O2**

22
C6H9N5O2
O -1.41 0.76 -2.41
H 0.22 0.87 -3.69
N 3.19 0.44 1.26
C -0.91 -0.65 0.83
N -1.56 -1.31 1.83
H -2.43 -1.75 1.61
H -2.60 -0.53 -0.53
N -0.89 -1.90 2.92
C 1.01 0.33 0.06
H -0.59 -1.16 3.54
N 0.47 0.72 -1.10
H -1.30 1.68 -4.19
N 0.38 -0.35 1.04
H 2.89 1.21 -0.56
O 2.67 -0.23 2.33
H 1.73 -0.42 2.12
C -0.62 1.47 -3.36
C 2.42 0.68 0.25
C -0.81 0.40 -1.28
H -0.05 -2.36 2.58
H -0.25 2.40 -2.93
C -1.56 -0.30 -0.34

Frequencies (harmonic, cm-1): 65, 75, 127, 134, 160, 180, 188, 216, 238, 260, 281, 376, 391, 463, 485, 512, 541, 641, 699, 707, 719, 780, 821, 837, 849, 898, 940, 963, 989, 1008, 1082, 1101, 1163, 1185, 1216, 1263, 1308, 1341, 1352, 1412, 1421, 1471, 1486, 1497, 1509, 1532, 1582, 1609, 1640, 1657, 1708, 3065, 3148, 3178, 3210, 3221, 3337, 3475, 3561, 3652
Zero-point energy: 448.1 kJ/mol
Entropy at 298.15 K (vibrations below 60 cm^-1 counted as 60): 456.7 J/(mol K)
Rotational constants (GHz): 1.053, 0.631, 0.397

**COc1cc(NNP(C)C)ncn1, C7H13N4OP**

26
C7H13N4OP
O 1.38 -1.44 2.70
H 2.06 1.75 -0.97
H -1.36 2.03 -2.78
C -0.64 1.85 -3.57
C -0.81 -0.60 0.02
H -0.35 2.81 -4.00
C 0.25 -1.18 2.03
C 0.38 -0.86 0.68
H -2.94 -1.01 2.42
H 0.80 -0.93 4.63
H 2.25 -1.95 4.43
N -0.91 -1.23 2.67
H -1.78 -0.27 -1.71
N -0.87 -0.22 -1.29
H 0.34 2.17 -0.86
C 1.21 2.11 -1.53
H -1.09 1.26 -4.36
C -1.98 -0.97 1.92
H 0.62 -2.64 4.22
H 1.44 3.11 -1.90
N 0.25 -0.34 -2.11
H 1.34 -0.83 0.19
P 0.87 1.02 -2.95
C 1.24 -1.76 4.08
H 0.31 -1.22 -2.59
N -2.01 -0.66 0.63

Frequencies (harmonic, cm-1): 29, 49, 63, 96, 152, 175, 180, 198, 222, 232, 246, 251, 276, 336, 372, 399, 463, 478, 509, 577, 617, 661, 690, 712, 719, 785, 826, 828, 833, 856, 869, 914, 968, 972, 997, 1000, 1067, 1166, 1185, 1202, 1235, 1265, 1310, 1325, 1329, 1350, 1428, 1436, 1460, 1462, 1468, 1475, 1484, 1495, 1509, 1517, 1552, 1616, 1652, 3026, 3030, 3061, 3115, 3119, 3123, 3134, 3143, 3172, 3183, 3247, 3556, 3581
Zero-point energy: 550.4 kJ/mol
Entropy at 298.15 K (vibrations below 60 cm^-1 counted as 60): 496.5 J/(mol K)
Rotational constants (GHz): 1.528, 0.341, 0.300

**COc1cc(NO)c(CN)c(N)c1C, C9H15N3O2**

29
C9H15N3O2
N -1.10 2.36 -0.96
C -0.47 -0.34 1.45
H 0.61 -1.78 3.45
H 0.92 -1.99 1.23
H -0.38 -0.22 -3.44
C -2.08 1.61 1.58
C 0.99 0.88 -2.40
O -0.97 -0.69 2.67
H 0.95 0.12 -4.31
N 1.99 -1.35 -1.12
C -0.52 1.23 -0.37
H -1.54 2.98 -0.30
H -1.73 2.60 1.86
C 0.47 0.50 -1.04
H 1.71 -1.46 -2.10
N 0.62 -0.15 -3.39
H 0.65 1.87 -2.69
C 0.97 -0.66 -0.43
H -0.49 2.87 -1.57
H -0.65 -2.74 2.64
C -1.01 0.82 0.88
C -0.46 -1.86 3.27
O 2.19 -2.66 -0.61
H 2.08 0.91 -2.37
C 0.51 -1.08 0.81
H -2.95 1.74 0.93
H -2.40 1.10 2.48
H 3.11 -2.64 -0.35
H -0.99 -1.97 4.21

Frequencies (harmonic, cm-1): 60, 92, 95, 109, 132, 175, 184, 215, 228, 260, 269, 282, 300, 312, 334, 341, 354, 399, 422, 439, 493, 528, 592, 614, 654, 670, 679, 714, 771, 824, 852, 862, 908, 958, 1013, 1037, 1050, 1058, 1083, 1131, 1164, 1183, 1187, 1202, 1222, 1250, 1262, 1302, 1354, 1370, 1392, 1413, 1427, 1466, 1492, 1499, 1505, 1508, 1510, 1517, 1521, 1547, 1644, 1650, 1667, 1675, 3012, 3023, 3026, 3061, 3068, 3091, 3151, 3160, 3262, 3449, 3496, 3575, 3586, 3672, 3833
Zero-point energy: 645.3 kJ/mol
Entropy at 298.15 K (vibrations below 60 cm^-1 counted as 60): 499.1 J/(mol K)
Rotational constants (GHz): 0.836, 0.600, 0.362

**COc1cc(NO)cc([C@@H](O)c2cccc(C)c2)n1, C14H16N2O3**

35
C14H16N2O3
H 0.75 1.41 4.91
H -2.77 -1.30 -3.06
O 0.80 2.42 -0.20
H 0.61 -0.30 5.30
C 2.65 -0.45 0.95
C 0.44 0.44 4.52
O -2.38 -3.56 -2.18
C -0.02 -1.05 -1.07
C -2.46 2.66 -3.08
N -0.78 1.10 -1.79
H 0.67 -1.64 -0.49
C 1.20 0.10 3.27
H 2.52 -1.30 4.22
H 3.80 -1.79 2.17
C -1.06 -1.66 -1.80
H 0.06 1.43 2.02
C -1.75 0.51 -2.46
H 2.06 1.05 -1.07
H 3.22 -0.66 0.05
C 1.59 0.44 0.90
C -1.94 -0.88 -2.51
N -1.10 -3.06 -1.82
C 2.26 -0.81 3.30
H -0.63 0.49 4.33
H -2.20 -4.07 -2.97
H -1.48 2.95 -3.47
C 2.98 -1.09 2.14
O -2.63 1.25 -3.15
C 0.07 0.32 -1.11
C 1.19 1.08 -0.40
H -3.25 3.08 -3.70
H -2.55 3.02 -2.06
H -0.88 -3.45 -0.91
H 0.10 2.58 -0.84
C 0.88 0.72 2.06

Frequencies (harmonic, cm-1): 12, 22, 25, 53, 89, 101, 146, 161, 170, 184, 200, 211, 225, 250, 253, 322, 327, 350, 359, 406, 446, 469, 499, 515, 531, 548, 583, 589, 633, 650, 686, 712, 733, 753, 767, 788, 826, 859, 867, 911, 926, 944, 991, 991, 996, 1006, 1017, 1026, 1065, 1066, 1093, 1103, 1130, 1179, 1185, 1185, 1188, 1226, 1233, 1257, 1276, 1294, 1318, 1342, 1355, 1387, 1417, 1419, 1437, 1446, 1469, 1485, 1490, 1496, 1497, 1506, 1513, 1516, 1528, 1635, 1640, 1659, 1667, 2975, 3039, 3050, 3105, 3126, 3127, 3167, 3167, 3174, 3184, 3196, 3197, 3252, 3539, 3686, 3820
Zero-point energy: 745.5 kJ/mol
Entropy at 298.15 K (vibrations below 60 cm^-1 counted as 60): 570.9 J/(mol K)
Rotational constants (GHz): 0.528, 0.228, 0.184

**COc1cc(NS(=O)(=O)[C@@H]2CCCN2)ccc1NN, C11H18N4O3S**

37
C11H18N4O3S
O 1.57 2.44 2.63
H -0.84 2.83 -1.61
H 2.15 -1.90 1.79
H -1.57 -4.14 -1.38
C -0.86 -0.89 0.62
H -0.19 0.66 2.60
C -1.16 -1.97 -0.20
C 0.83 4.10 -1.03
C 0.96 1.98 0.15
H 1.64 -3.82 0.30
H -4.06 -1.30 -1.49
H 0.97 4.34 -2.08
C 1.85 3.05 -0.52
H 2.44 2.61 -1.33
H -1.33 4.16 -0.57
C -0.54 3.45 -0.76
C -0.26 -3.05 -0.33
H 2.54 3.49 0.19
H 0.12 -5.54 -0.03
N -0.35 2.57 0.40
C 1.23 -1.93 1.23
H -2.79 -0.10 -1.20
H 0.92 5.02 -0.45
H -3.58 -0.90 0.17
N 0.63 0.22 2.20
H 0.90 -5.35 -1.46
N -0.59 -4.07 -1.20
S 1.66 1.38 1.67
H 0.85 1.11 -0.49
H -0.25 3.16 1.22
O 2.90 0.76 1.36
C 0.34 -0.88 1.34
C -3.23 -1.03 -0.85
N -0.01 -5.35 -1.02
O -2.30 -2.09 -0.93
H -1.52 -0.04 0.69
C 0.93 -3.00 0.39

Frequencies (harmonic, cm-1): 20, 24, 45, 55, 85, 90, 104, 136, 162, 183, 201, 212, 217, 276, 281, 292, 313, 324, 375, 380, 399, 430, 470, 497, 513, 544, 576, 594, 601, 621, 635, 667, 684, 741, 780, 793, 824, 832, 837, 863, 889, 900, 922, 945, 953, 955, 982, 984, 1022, 1036, 1076, 1102, 1119, 1133, 1180, 1183, 1190, 1200, 1212, 1229, 1231, 1253, 1266, 1296, 1306, 1315, 1326, 1329, 1331, 1347, 1354, 1363, 1387, 1424, 1463, 1480, 1494, 1498, 1505, 1506, 1507, 1518, 1519, 1558, 1650, 1663, 1692, 3024, 3046, 3065, 3066, 3082, 3094, 3111, 3124, 3138, 3161, 3200, 3206, 3222, 3446, 3458, 3559, 3563, 3612
Zero-point energy: 805.4 kJ/mol
Entropy at 298.15 K (vibrations below 60 cm^-1 counted as 60): 583.3 J/(mol K)
Rotational constants (GHz): 0.572, 0.210, 0.177

**COc1cc(NS(=O)(=O)c2ccnnc2)cc2nnn(CN)c12, C12H13N7O3S**

36
C12H13N7O3S
H 2.31 -0.59 0.04
N 1.78 1.27 -1.69
O 2.95 3.40 -1.36
C -0.99 4.76 -0.15
C -0.39 0.21 -1.87
H -0.72 0.95 -2.58
H 0.79 4.83 -1.40
H -1.30 -2.96 2.27
C -0.81 -1.77 -0.51
C 0.72 3.15 -0.06
C -0.04 2.54 0.94
C 0.24 4.30 -0.63
O 0.77 -2.65 1.01
N -1.69 4.14 0.80
S 2.24 2.42 -0.61
H 2.24 -1.63 2.07
H 2.84 -2.72 0.80
H -1.23 -4.41 0.43
C 0.47 -1.71 0.08
N -1.87 -2.61 -0.36
C 0.86 0.25 -1.31
N -2.51 -1.15 -1.83
N -1.21 3.03 1.35
H 1.59 1.70 -2.59
H -2.93 -2.74 2.11
C -2.06 -3.73 0.56
C -1.22 -0.84 -1.46
H -1.44 5.66 -0.54
O 2.80 1.76 0.52
C 1.31 -0.70 -0.35
N -2.16 -3.38 1.95
H 2.13 -3.39 2.29
N -2.87 -2.20 -1.16
H -2.98 -4.21 0.22
H 0.30 1.64 1.44
C 2.08 -2.59 1.57

Frequencies (harmonic, cm-1): 16, 21, 35, 54, 75, 89, 96, 110, 160, 174, 177, 203, 218, 234, 247, 284, 307, 314, 327, 357, 370, 384, 411, 418, 460, 478, 505, 519, 558, 563, 598, 615, 625, 667, 669, 690, 694, 733, 759, 764, 776, 835, 855, 858, 870, 875, 906, 923, 952, 997, 1001, 1002, 1027, 1067, 1101, 1111, 1143, 1148, 1154, 1157, 1171, 1182, 1184, 1215, 1223, 1257, 1273, 1307, 1317, 1342, 1366, 1372, 1381, 1413, 1428, 1435, 1459, 1468, 1473, 1486, 1498, 1506, 1518, 1552, 1590, 1607, 1649, 1668, 1675, 3036, 3101, 3112, 3162, 3170, 3199, 3204, 3204, 3215, 3242, 3524, 3566, 3617
Zero-point energy: 706.4 kJ/mol
Entropy at 298.15 K (vibrations below 60 cm^-1 counted as 60): 610.6 J/(mol K)
Rotational constants (GHz): 0.397, 0.168, 0.146